**Calculated conformers of COC/C=C/N(C)Cc1ccco1 (isolated molecules, atoms numbered as in the SMILES, hydrogens last, ±0.1 kcal/mol)**

conformer: shape, ΔE (kcal/mol)
1: C1-O2-C3-C4 68°; O2-C3-C4-C5 -115°; C4-C5-N6-C7 -8°; C5-N6-C8-C9 74°; N6-C8-C9-C10 -87°, 0.00
2: C1-O2-C3-C4 -69°; O2-C3-C4-C5 112°; C4-C5-N6-C7 -9°; C5-N6-C8-C9 78°; N6-C8-C9-C10 105°, 0.19
3: C1-O2-C3-C4 -69°; O2-C3-C4-C5 111°; C4-C5-N6-C7 -7°; C5-N6-C8-C9 77°; N6-C8-C9-C10 -21°, 0.47
4: C1-O2-C3-C4 -177°; O2-C3-C4-C5 -115°; C4-C5-N6-C7 -8°; C5-N6-C8-C9 75°; N6-C8-C9-C10 -21°, 0.64
5: C1-O2-C3-C4 -69°; O2-C3-C4-C5 117°; C4-C5-N6-C7 155°; C5-N6-C8-C9 76°; N6-C8-C9-C10 -84°, 0.77